**Conformers (calculated, gas phase, atoms numbered as in the SMILES, hydrogens last, machine-learned potential, ±0.004 eV)**

**COc1ccc(/C=C/C=C\C(C)=O)cc1**

conformer: shape | relative energy (eV)
1: C1-O2-C3-C4 179°; C5-C6-C7-C8 1°; C7-C8-C9-C10 180°; C9-C10-C11-C12 179° | 0.000
2: C1-O2-C3-C4 -1°; C5-C6-C7-C8 0°; C7-C8-C9-C10 180°; C9-C10-C11-C12 -179° | 0.003

**COc1ccc(/C=C\C=C\C(C)=O)cc1**

1: C1-O2-C3-C4 179°; C5-C6-C7-C8 142°; C7-C8-C9-C10 175°; C9-C10-C11-C12 1° | 0.000
2: C1-O2-C3-C4 0°; C5-C6-C7-C8 -143°; C7-C8-C9-C10 -175°; C9-C10-C11-C12 0° | 0.002
3: C1-O2-C3-C4 -180°; C5-C6-C7-C8 -148°; C7-C8-C9-C10 -171°; C9-C10-C11-C12 -180° | 0.017
4: C1-O2-C3-C4 1°; C5-C6-C7-C8 -146°; C7-C8-C9-C10 -175°; C9-C10-C11-C12 178° | 0.027